Conformers, calculated (isolated molecules, atoms numbered as in the SMILES, hydrogens last, ±0.004 eV):

**O=C(c1cc(F)no1)[C@@H]1CC[C@@H]2CCCCC[C@@H]2C1**

| conformer | shape | energy above the lowest (eV) |
| --- | --- | --- |
| 1 | O1-C2-C3-C4 7°; O1-C2-C9-C10 9°; C2 on C9 axial; C13 on C12 equatorial; C17 on C18 axial | 0.000 |
| 2 | O1-C2-C3-C4 -167°; O1-C2-C9-C10 8°; C2 on C9 axial; C13 on C12 equatorial; C17 on C18 axial | 0.095 |
| 3 | O1-C2-C3-C4 12°; O1-C2-C9-C10 5°; C2 on C9 axial; C13 on C12 equatorial; C17 on C18 axial | 0.138 |
| 4 | O1-C2-C3-C4 -7°; O1-C2-C9-C10 164°; C2 on C9 axial; C13 on C12 equatorial; C17 on C18 axial | 0.174 |
| 5 | O1-C2-C3-C4 171°; O1-C2-C9-C10 109°; C2 on C9 axial; C13 on C12 equatorial; C17 on C18 axial | 0.192 |

**O=C(c1cc(F)no1)[C@@H]1CC[C@H]2CCCCC[C@H]2C1**

| conformer | shape | energy above the lowest (eV) |
| --- | --- | --- |
| 1 | O1-C2-C3-C4 4°; O1-C2-C9-C10 20°; C2 on C9 equatorial; C13 on C12 equatorial; C17 on C18 axial | 0.000 |
| 2 | O1-C2-C3-C4 2°; O1-C2-C9-C10 22°; C2 on C9 equatorial; C13 on C12 equatorial; C17 on C18 axial | 0.071 |
| 3 | O1-C2-C3-C4 -2°; O1-C2-C9-C10 -118°; C2 on C9 equatorial; C13 on C12 equatorial; C17 on C18 axial | 0.082 |
| 4 | O1-C2-C3-C4 -3°; O1-C2-C9-C10 102°; C2 on C9 equatorial; C13 on C12 equatorial; C17 on C18 axial | 0.084 |
| 5 | O1-C2-C3-C4 -176°; O1-C2-C9-C10 24°; C2 on C9 equatorial; C13 on C12 equatorial; C17 on C18 axial | 0.100 |

**O=C(O)[C@@H](Cc1ccccc1)C[N+](=O)[O-]**

| conformer | shape | energy above the lowest (eV) |
| --- | --- | --- |
| 1 | O1-C2-O3-H16 -1°; O1-C2-C4-C5 -94°; C2-C4-C5-C6 -176°; C4-C5-C6-C7 72°; C2-C4-C12-N13 64° | 0.000 |
| 2 | O1-C2-O3-H16 -1°; O1-C2-C4-C5 51°; C2-C4-C5-C6 63°; C4-C5-C6-C7 91°; C2-C4-C12-N13 171° | 0.026 |
| 3 | O1-C2-O3-H16 2°; O1-C2-C4-C5 80°; C2-C4-C5-C6 -173°; C4-C5-C6-C7 72°; C2-C4-C12-N13 59° | 0.046 |
| 4 | O1-C2-O3-H16 0°; O1-C2-C4-C5 -115°; C2-C4-C5-C6 179°; C4-C5-C6-C7 -104°; C2-C4-C12-N13 152° | 0.072 |
| 5 | O1-C2-O3-H16 -2°; O1-C2-C4-C5 -49°; C2-C4-C5-C6 -64°; C4-C5-C6-C7 98°; C2-C4-C12-N13 67° | 0.078 |

**CS(=O)(=O)C/N=C/c1ccc(Cl)cc1**

| conformer | shape | energy above the lowest (eV) |
| --- | --- | --- |
| 1 | C1-S2-C5-N6 -58°; S2-C5-N6-C7 -98°; N6-C7-C8-C9 2° | 0.000 |
| 2 | C1-S2-C5-N6 -57°; S2-C5-N6-C7 -91°; N6-C7-C8-C9 -176° | 0.001 |
| 3 | C1-S2-C5-N6 180°; S2-C5-N6-C7 -87°; N6-C7-C8-C9 -179° | 0.148 |

**CS(=O)(=O)C/N=C\c1ccc(Cl)cc1**

| conformer | shape | energy above the lowest (eV) |
| --- | --- | --- |
| 1 | C1-S2-C5-N6 56°; S2-C5-N6-C7 111°; N6-C7-C8-C9 133° | 0.000 |
| 2 | C1-S2-C5-N6 -56°; S2-C5-N6-C7 -138°; N6-C7-C8-C9 -40° | 0.079 |

**C/N=C(\Cl)Cc1ccc([N+](=O)[O-])cc1**

| conformer | shape | energy above the lowest (eV) |
| --- | --- | --- |
| 1 | N2-C3-C5-C6 -109°; C3-C5-C6-C7 66°; C8-C9-N10-O11 180° | 0.000 |
| 2 | N2-C3-C5-C6 108°; C3-C5-C6-C7 116°; C8-C9-N10-O11 3° | 0.001 |
| 3 | N2-C3-C5-C6 -108°; C3-C5-C6-C7 -103°; C8-C9-N10-O11 179° | 0.001 |
| 4 | N2-C3-C5-C6 109°; C3-C5-C6-C7 109°; C8-C9-N10-O11 -1° | 0.001 |